# Enthalpies of isomers (calculated, gas phase, 298.15 K, ±0.9 kJ/mol)

## C9H11NS

isomer: ΔH relative to the lowest isomer listed (kJ/mol)
- C=CCN/C=C/c1cccs1: 2
- C=CCN/C=C\c1cccs1: 0

## C7H11NO4

- CO[C@H]1C[C@@H](NC(C)=O)C(=O)O1: 4
- CO[C@H]1C[C@H](NC(C)=O)C(=O)O1: 0

## C8H14BrN5O2S

- CCN[C@H](S)n1c(O[C@H](N)Br)nnc1C(C)=O: 5
- CCN[C@H](S)n1c(O[C@@H](N)Br)nnc1C(C)=O: 0